## Calculated conformers (isolated molecules, atoms numbered as in the SMILES, hydrogens last, ±0.1 kcal/mol)

### C=C[C@@H](C)C[C@H](Cl)C=C

conformer  shape                                                                      energy above the lowest (kcal/mol)
1          C1-C2-C3-C4 118°; C2-C3-C5-C6 63°; C3-C5-C6-Cl7 -175°; C5-C6-C8-C9 -121°   0.00
2          C1-C2-C3-C4 120°; C2-C3-C5-C6 -179°; C3-C5-C6-Cl7 -59°; C5-C6-C8-C9 -121°  0.84
3          C1-C2-C3-C4 -9°; C2-C3-C5-C6 57°; C3-C5-C6-Cl7 -179°; C5-C6-C8-C9 -123°    1.42
4          C1-C2-C3-C4 120°; C2-C3-C5-C6 -178°; C3-C5-C6-Cl7 -59°; C5-C6-C8-C9 120°   1.61
5          C1-C2-C3-C4 120°; C2-C3-C5-C6 62°; C3-C5-C6-Cl7 -167°; C5-C6-C8-C9 8°      1.63

### C=C[C@@H](C)C[C@@H](F)C=C

conformer  shape                                                                     energy above the lowest (kcal/mol)
1          C1-C2-C3-C4 123°; C2-C3-C5-C6 66°; C3-C5-C6-F7 62°; C5-C6-C8-C9 -117°     0.00
2          C1-C2-C3-C4 122°; C2-C3-C5-C6 66°; C3-C5-C6-F7 60°; C5-C6-C8-C9 114°      0.11
3          C1-C2-C3-C4 123°; C2-C3-C5-C6 64°; C3-C5-C6-F7 59°; C5-C6-C8-C9 11°       0.96
4          C1-C2-C3-C4 119°; C2-C3-C5-C6 177°; C3-C5-C6-F7 178°; C5-C6-C8-C9 120°    1.29
5          C1-C2-C3-C4 119°; C2-C3-C5-C6 -179°; C3-C5-C6-F7 179°; C5-C6-C8-C9 -114°  1.85

### C=C[C@@H](C)C[C@H](N)C=C

conformer  shape                                                                                       energy above the lowest (kcal/mol)
1          C1-C2-C3-C4 120°; C2-C3-C5-C6 178°; C3-C5-C6-N7 -56°; C5-C6-N7-H20 -58°; C5-C6-C8-C9 -122°  0.00
2          C1-C2-C3-C4 116°; C2-C3-C5-C6 58°; C3-C5-C6-N7 -175°; C5-C6-N7-H20 -179°; C5-C6-C8-C9 116°  0.03
3          C1-C2-C3-C4 -4°; C2-C3-C5-C6 174°; C3-C5-C6-N7 -58°; C5-C6-N7-H20 -64°; C5-C6-C8-C9 122°    0.21
4          C1-C2-C3-C4 -122°; C2-C3-C5-C6 176°; C3-C5-C6-N7 -56°; C5-C6-N7-H20 -62°; C5-C6-C8-C9 121°  0.43
5          C1-C2-C3-C4 120°; C2-C3-C5-C6 -179°; C3-C5-C6-N7 -61°; C5-C6-N7-H20 179°; C5-C6-C8-C9 112°  0.58

### C=C[C@@H](C)C[C@@H](O)C=C

conformer  shape                                                                                     energy above the lowest (kcal/mol)
1          C1-C2-C3-C4 117°; C2-C3-C5-C6 64°; C3-C5-C6-O7 -71°; C5-C6-O7-H20 59°; C5-C6-C8-C9 -131°  0.00
2          C1-C2-C3-C4 -8°; C2-C3-C5-C6 56°; C3-C5-C6-O7 54°; C5-C6-O7-H20 174°; C5-C6-C8-C9 122°    0.56
3          C1-C2-C3-C4 -4°; C2-C3-C5-C6 -67°; C3-C5-C6-O7 69°; C5-C6-O7-H20 -56°; C5-C6-C8-C9 -119°  1.03
4          C1-C2-C3-C4 115°; C2-C3-C5-C6 66°; C3-C5-C6-O7 -66°; C5-C6-O7-H20 58°; C5-C6-C8-C9 21°    1.68
5          C1-C2-C3-C4 117°; C2-C3-C5-C6 -80°; C3-C5-C6-O7 59°; C5-C6-O7-H20 173°; C5-C6-C8-C9 123°  1.87

### C=C[C@@H](C)C[C@H](O)C=C

conformer  shape                                                                                        energy above the lowest (kcal/mol)
1          C1-C2-C3-C4 118°; C2-C3-C5-C6 63°; C3-C5-C6-O7 -175°; C5-C6-O7-H20 -176°; C5-C6-C8-C9 -123°  0.00
2          C1-C2-C3-C4 120°; C2-C3-C5-C6 179°; C3-C5-C6-O7 -56°; C5-C6-O7-H20 -174°; C5-C6-C8-C9 -122°  0.65
3          C1-C2-C3-C4 118°; C2-C3-C5-C6 67°; C3-C5-C6-O7 -71°; C5-C6-O7-H20 55°; C5-C6-C8-C9 -111°     0.95
4          C1-C2-C3-C4 120°; C2-C3-C5-C6 176°; C3-C5-C6-O7 -56°; C5-C6-O7-H20 -62°; C5-C6-C8-C9 128°    1.42
5          C1-C2-C3-C4 116°; C2-C3-C5-C6 58°; C3-C5-C6-O7 -173°; C5-C6-O7-H20 -59°; C5-C6-C8-C9 124°    1.54

### C=C[C@@H](C)C[C@@H]([SiH3])C=C

conformer  shape                                                                    energy above the lowest (kcal/mol)
1          C1-C2-C3-C4 117°; C2-C3-C5-C6 60°; C3-C5-C6-Si7 65°; C5-C6-C8-C9 -14°    0.00
2          C1-C2-C3-C4 120°; C2-C3-C5-C6 177°; C3-C5-C6-Si7 180°; C5-C6-C8-C9 133°  0.12
3          C1-C2-C3-C4 -8°; C2-C3-C5-C6 56°; C3-C5-C6-Si7 59°; C5-C6-C8-C9 -13°     1.44
4          C1-C2-C3-C4 -9°; C2-C3-C5-C6 55°; C3-C5-C6-Si7 57°; C5-C6-C8-C9 128°     1.61
5          C1-C2-C3-C4 -4°; C2-C3-C5-C6 -59°; C3-C5-C6-Si7 165°; C5-C6-C8-C9 142°   1.76